Calculated positions (bohr), a relaxed molecule. Atoms in the order of the SMILES, hydrogens last

O1: at (-4.029, 0.958, 1.081)
N2: at (-2.423, 0.101, 2.447)
C3: at (0.105, -0.272, 1.216)
C4: at (1.729, 1.882, 2.258)
O5: at (1.104, 4.229, 1.156)
C6: at (0.069, -0.311, -1.648)
C7: at (-0.550, -2.883, -2.684)
F8: at (-0.703, -2.847, -5.201)
F9: at (-2.749, -3.764, -1.798)
F10: at (1.225, -4.588, -2.065)
H11: at (0.810, -2.036, 2.017)
H12: at (1.568, 1.935, 4.315)
H13: at (3.693, 1.515, 1.772)
H14: at (-0.440, 4.835, 1.888)
H15: at (-1.318, 1.023, -2.365)
H16: at (1.910, 0.224, -2.391)

SMILES: O=N[C@H](CO)CC(F)(F)F